Effects of one substituent (calculated, gas phase, 298.15 K, machine-learned potential, ±0.02 eV)

**Bond dissociation enthalpy**

substituent: molecule; product; bond dissociation enthalpy (eV)
isopropyl: CC(C)c1cccc(NCC(F)(F)F)c1; CC(C)c1cccc([NH])c1 + [CH2]C(F)(F)F; 3.186
chloro: FC(F)(F)CNc1cccc(Cl)c1; [CH2]C(F)(F)F + [NH]c1cccc(Cl)c1; 3.226
cyano: N#Cc1cccc(NCC(F)(F)F)c1; N#Cc1cccc([NH])c1 + [CH2]C(F)(F)F; 3.263
hydroxy: Oc1cccc(NCC(F)(F)F)c1; [NH]c1cccc(O)c1 + [CH2]C(F)(F)F; 3.197
methoxy: COc1cccc(NCC(F)(F)F)c1; COc1cccc([NH])c1 + [CH2]C(F)(F)F; 3.178
methoxycarbonyl: COC(=O)c1cccc(NCC(F)(F)F)c1; COC(=O)c1cccc([NH])c1 + [CH2]C(F)(F)F; 3.234
methylsulfonyl: CS(=O)(=O)c1cccc(NCC(F)(F)F)c1; CS(=O)(=O)c1cccc([NH])c1 + [CH2]C(F)(F)F; 3.283
bromo: FC(F)(F)CNc1cccc(Br)c1; [CH2]C(F)(F)F + [NH]c1cccc(Br)c1; 3.227

substituent: molecule; product; bond dissociation enthalpy (eV)
amino: CSc1cc(N)on1; CSc1[c]c(N)on1 + [H]; 5.299
methylsulfonyl: CSc1cc(S(C)(=O)=O)on1; CSc1[c]c(S(C)(=O)=O)on1 + [H]; 5.350
methyl: CSc1cc(C)on1; CSc1[c]c(C)on1 + [H]; 5.275
phenyl: CSc1cc(-c2ccccc2)on1; CSc1[c]c(-c2ccccc2)on1 + [H]; 5.261
acetoxy: CSc1cc(OC(C)=O)on1; CSc1[c]c(OC(C)=O)on1 + [H]; 5.314
vinyl: C=Cc1cc(SC)no1; C=Cc1[c]c(SC)no1 + [H]; 5.278
hydroxymethyl: CSc1cc(CO)on1; CSc1[c]c(CO)on1 + [H]; 5.285
trifluoromethyl: CSc1cc(C(F)(F)F)on1; CSc1[c]c(C(F)(F)F)on1 + [H]; 5.329

**Deprotonation enthalpy**

substituent: molecule; product; deprotonation enthalpy (eV)
ethyl: CCCSCC(C)=O; CCCS[CH-]C(C)=O; 15.448
methyl: CCSCC(C)=O; CCS[CH-]C(C)=O; 15.445
amino: CC(=O)CSCN; CC(=O)[CH-]SCN; 15.226
methylsulfonyl: CC(=O)CSCS(C)(=O)=O; CC(=O)[CH-]SCS(C)(=O)=O; 14.824
methylthio: CSCSCC(C)=O; CSCS[CH-]C(C)=O; 15.300
methoxy: COCSCC(C)=O; COCS[CH-]C(C)=O; 15.393
carbamoyl: CC(=O)CSCC(N)=O; CC(=O)[CH-]SCC(N)=O; 14.682
nitro: CC(=O)CSC[N+](=O)[O-]; CC(=O)[CH-]SC[N+](=O)[O-]; 14.867